Calculated enthalpies of isomers (gas phase, 298.15 K)

**C13H24N4O4S (±0.04 eV)**

isomer: enthalpy above the lowest of these (eV)
CN[C@H]1[C@H]2C[C@](C=O)(C(N)=O)CCC[C@@H]2CN[C@@H]1S(N)(=O)=O: 0.000
COC(=O)[C@H]1[C@H]2CC[C@H](N)N[C@@H]2C[C@](NO)(SC)[C@H]1/C=N\O: 2.894
CO[C@H]1CC[C@H](CCCCO[C@H](CO)Oc2nnsn2)NC1: 2.228

**C7H12O2 (±0.018 eV)**

C[C@H](C=O)/C=C/CCO: 0.100
COC/C=C/[C@H](C)C=O: 0.618
CC(C)/C=C/[C@H](O)C=O: 0.000
C/C=C/[C@H](C=O)COC: 0.591

**C18H17NS (±0.04 eV)**

C(#C[C@H]1CS[C@H]2CNC[C@@H]12)c1cccc2ccccc12: 1.815
Cc1cccc(CSc2cnc3cccc(C)c3c2)c1: 0.000

**C4H5N5O2 (±0.009 eV)**

CC(=O)O/N=C\n1ncnn1: 0.059
CC(=O)O/N=C/n1ncnn1: 0.000

**C6H9ClO4S (±0.01 eV)**

CS(=O)(=O)[C@H]1COC(=O)[C@H]1CCl: 0.114
CS(=O)(=O)[C@H]1COC(=O)[C@@H]1CCl: 0.000

**C9H8ClFO (±0.02 eV)**

FC[C@H]1O[C@@H]1c1ccc(Cl)cc1: 0.889
O=C[C@H](F)Cc1ccc(Cl)cc1: 0.000

**C8H8N4O2 (±0.03 eV)**

[N-]=[N+]=NCCc1ccc([N+](=O)[O-])cc1: 1.205
O=[N+]([O-])c1ccc([C@H]2CN=NN2)cc1: 1.008
N#C[C@](N)(Cc1ccncc1)[N+](=O)[O-]: 0.000
O=[N+]([O-])c1ccc(N2CCN=N2)cc1: 1.039

**C7H8N2O (±0.02 eV)**

N#C[C@H]1C[C@@H]1/C=C/C(N)=O: 0.115
N#C/C=C\[C@H]1C[C@H]1C(N)=O: 0.000